Computed bond dissociation enthalpies of C=Cc1cc(C(=O)OC)on1 (isolated molecules, 298.15 K, from a machine-learned potential, ±0.5 kcal/mol)

bond  radicals formed                bond dissociation enthalpy (kcal/mol)
C-C   [CH]=C + COC(=O)c1c[c]no1      122.4
C-H   C=Cc1[c]c(C(=O)OC)on1 + [H]    122.0
C-H   [CH]=Cc1cc(C(=O)OC)on1 + [H]   111.8
C-C   C=Cc1c[c]on1 + CO[C]=O         110.1
C-H   C=[C]c1cc(C(=O)OC)on1 + [H]    108.5
C-O   C=Cc1cc([C]=O)on1 + C[O]       101.3
C-H   [CH2]OC(=O)c1cc(C=C)no1 + [H]  99.7
C-O   C=Cc1cc(C([O])=O)on1 + [CH3]   90.2